# Vibrations (calculated, isolated molecules, harmonic)

## CS(=O)(=O)/C=C\C=N, C4H7NO2S

Harmonic vibrations (cm^-1): 28, 124, 176, 201, 213, 257, 331, 348, 406, 504, 511, 668, 695, 737, 802, 867, 974, 979, 1012, 1028, 1122, 1177, 1195, 1286, 1352, 1367, 1375, 1429, 1460, 1462, 1620, 1680, 3060, 3160, 3165, 3167, 3177, 3189, 3469
Zero-point energy: 71.2 kcal/mol
Entropy at 298.15 K (vibrations below 60 cm^-1 counted as 60): 383.7 J/(mol K)
Rotational constants (GHz): 3.871, 1.008, 0.973

## NCCNC[N+](=O)[O-], C3H9N3O2

Harmonic vibrations (cm^-1): 45, 50, 100, 161, 240, 299, 312, 368, 463, 561, 566, 685, 756, 854, 876, 887, 920, 1001, 1046, 1128, 1155, 1210, 1236, 1257, 1320, 1347, 1353, 1400, 1411, 1442, 1485, 1506, 1511, 1533, 1618, 1651, 2967, 3019, 3083, 3088, 3098, 3171, 3512, 3547, 3600
Zero-point energy: 89.8 kcal/mol
Entropy at 298.15 K (vibrations below 60 cm^-1 counted as 60): 389.3 J/(mol K)
Rotational constants (GHz): 5.699, 0.910, 0.862

## OOCc1ccco1, C5H6O3

Harmonic vibrations (cm^-1): 50, 100, 175, 238, 294, 384, 500, 612, 646, 755, 769, 836, 852, 886, 901, 938, 984, 1029, 1044, 1112, 1184, 1243, 1255, 1315, 1377, 1379, 1429, 1466, 1543, 1641, 3070, 3132, 3260, 3271, 3293, 3760
Zero-point energy: 66.8 kcal/mol
Entropy at 298.15 K (vibrations below 60 cm^-1 counted as 60): 359.8 J/(mol K)
Rotational constants (GHz): 4.822, 1.394, 1.253

## O=C(Oc1[nH]nc2cc(S)ccc12)c1[nH]nnc1OC(F)(F)F, C11H6F3N5O3S

Harmonic vibrations (cm^-1): 14, 22, 29, 40, 58, 89, 99, 107, 156, 168, 184, 212, 218, 230, 264, 294, 315, 334, 381, 400, 400, 427, 452, 494, 547, 561, 602, 606, 619, 622, 628, 662, 679, 702, 719, 738, 764, 765, 775, 803, 806, 813, 862, 871, 914, 936, 951, 970, 1013, 1079, 1092, 1134, 1151, 1167, 1192, 1220, 1244, 1265, 1266, 1280, 1293, 1306, 1334, 1359, 1405, 1419, 1434, 1486, 1524, 1546, 1554, 1606, 1636, 1683, 1775, 2717, 3185, 3200, 3205, 3636, 3657
Zero-point energy: 113.5 kcal/mol
Entropy at 298.15 K (vibrations below 60 cm^-1 counted as 60): 600.5 J/(mol K)
Rotational constants (GHz): 0.404, 0.119, 0.093